Tautomeric equilibria, computed (gas phase, 298.15 K, ±2 kJ/mol):

tautomer A: tautomer B, ΔH (A to B) (kJ/mol), ΔG (A to B) (kJ/mol)
C=CC(OC=CC(=O)OC)[N+](=O)[O-]: C=CC(OC=CC(=O)OC)=[N+]([O-])O, 41, 41
C=CC(OC=CC(C)=O)N(C)C: C=CC(OC=CC(=C)O)N(C)C, 50, 52
C=CC(OC=CC(C)=O)OC(F)(F)F: C=CC(OC=CC(=C)O)OC(F)(F)F, 47, 49